Calculated conformers (isolated molecules, atoms numbered as in the SMILES, hydrogens last, ±0.1 kcal/mol):

COc1sncc1C(=O)[C@@H]1CCC[C@@H](S(=O)(=O)c2cccnn2)N1:

conformer: shape | ΔE (kcal/mol)
1: C1-O2-C3-S4 2°; C6-C7-C8-O9 17°; C7-C8-C10-C11 -177°; C13-C14-S15-O16 -46°; C14-S15-C18-C19 135°; C8 on C10 equatorial; S15 on C14 axial | 0.00
2: C1-O2-C3-S4 0°; C6-C7-C8-O9 -5°; C7-C8-C10-C11 -73°; C13-C14-S15-O16 -53°; C14-S15-C18-C19 -120°; C8 on C10 axial; S15 on C14 equatorial | 3.60
3: C1-O2-C3-S4 13°; C6-C7-C8-O9 3°; C7-C8-C10-C11 -174°; C13-C14-S15-O16 -69°; C14-S15-C18-C19 84° | 3.90
4: C1-O2-C3-S4 1°; C6-C7-C8-O9 165°; C7-C8-C10-C11 84°; C13-C14-S15-O16 41°; C14-S15-C18-C19 137°; C8 on C10 equatorial; S15 on C14 axial | 5.05
5: C1-O2-C3-S4 -1°; C6-C7-C8-O9 3°; C7-C8-C10-C11 -171°; C13-C14-S15-O16 -61°; C14-S15-C18-C19 -107° | 5.32

COc1sncc1C(=O)[C@@H]1CCC[C@H](S(=O)(=O)c2cccnn2)N1:

1: C1-O2-C3-S4 12°; C6-C7-C8-O9 10°; C7-C8-C10-C11 179°; C13-C14-S15-O16 174°; C14-S15-C18-C19 96°; C8 on C10 equatorial; S15 on C14 equatorial | 0.00
2: C1-O2-C3-S4 7°; C6-C7-C8-O9 13°; C7-C8-C10-C11 178°; C13-C14-S15-O16 79°; C14-S15-C18-C19 139° | 1.23
3: C1-O2-C3-S4 -11°; C6-C7-C8-O9 -20°; C7-C8-C10-C11 86°; C13-C14-S15-O16 -34°; C14-S15-C18-C19 142°; C8 on C10 equatorial; S15 on C14 equatorial | 2.31
4: C1-O2-C3-S4 0°; C6-C7-C8-O9 178°; C7-C8-C10-C11 -82°; C13-C14-S15-O16 158°; C14-S15-C18-C19 -127°; C8 on C10 equatorial; S15 on C14 equatorial | 3.07
5: C1-O2-C3-S4 16°; C6-C7-C8-O9 11°; C7-C8-C10-C11 -178°; C13-C14-S15-O16 -67°; C14-S15-C18-C19 111°; C8 on C10 equatorial; S15 on C14 equatorial | 3.11

C=C[C@@H]1O[C@@H]1S(C)(=O)=O:

1: C1-C2-C3-O4 -139°; O4-C5-S6-C7 70° | 0.00
2: C1-C2-C3-O4 -24°; O4-C5-S6-C7 2° | 2.32
3: C1-C2-C3-O4 -11°; O4-C5-S6-C7 76° | 2.81
4: C1-C2-C3-O4 127°; O4-C5-S6-C7 -21° | 3.19

C#Cc1ncc(NC(C)=O)cn1:

1: C5-C6-N7-C8 -179°; C6-N7-C8-C9 178° | 0.00
2: C5-C6-N7-C8 -179°; C6-N7-C8-C9 -1° | 4.01

CSC(=O)CCC(=O)CCl:

1: C1-S2-C3-O4 2°; S2-C3-C5-C6 -174°; C3-C5-C6-C7 -65°; C5-C6-C7-O8 -39°; C6-C7-C9-Cl10 49° | 0.00
2: C1-S2-C3-O4 -2°; S2-C3-C5-C6 170°; C3-C5-C6-C7 66°; C5-C6-C7-O8 38°; C6-C7-C9-Cl10 -48° | 0.01
3: C1-S2-C3-O4 -1°; S2-C3-C5-C6 179°; C3-C5-C6-C7 64°; C5-C6-C7-O8 34°; C6-C7-C9-Cl10 -47° | 0.04

COC(=O)NS(=O)(=O)c1c(C#N)c(F)cc2n[nH]nc12:

1: C1-O2-C3-O4 1°; O2-C3-N5-S6 179°; C3-N5-S6-O7 -169°; N5-S6-C9-C10 -55° | 0.00
2: C1-O2-C3-O4 -1°; O2-C3-N5-S6 173°; C3-N5-S6-O7 -167°; N5-S6-C9-C10 131° | 0.22
3: C1-O2-C3-O4 -4°; O2-C3-N5-S6 -7°; C3-N5-S6-O7 -48°; N5-S6-C9-C10 58° | 1.09